**Proton affinities of c1ccc(CC2CCCCO2)cc1 (calculated, isolated molecules, 298.15 K, ±0.6 kcal/mol)**

ion formed: atom; proton affinity (kcal/mol)
c1ccc(CC2CCCC[OH+]2)cc1: O; 207.0